**Calculated bond lengths and angles (gas phase, atoms numbered as in the SMILES, hydrogens last)**

CC(C)C/C=C/c1cccc(Cl)c1:

bond: length (Å)
C1-C2: 1.523
C2-C3: 1.523
C2-C4: 1.533
C4-C5: 1.494
C5=C6: 1.337
C6-C7: 1.468
C7:C8: 1.397
C8:C9: 1.389
C9:C10: 1.388
C10:C11: 1.390
C11-Cl12: 1.733
C11:C13: 1.384
C13:C7: 1.399

angle: value (degrees)
C1-C2-C3: 110.8
C1-C2-C4: 111.3
C3-C2-C4: 109.9
C2-C4-C5: 113.5
C4-C5-C6: 124.2
C5-C6-C7: 126.5
C6-C7-C8: 119.0
C6-C7-C13: 122.5
C8-C7-C13: 118.5
C7-C8-C9: 121.0
C8-C9-C10: 120.5
C9-C10-C11: 118.4
C10-C11-Cl12: 119.1
C10-C11-C13: 121.8

CC(C)C/C=C\c1cccc(Cl)c1:

bond: length (Å)
C1-C2: 1.523
C2-C3: 1.523
C2-C4: 1.531
C4-C5: 1.497
C5=C6: 1.340
C6-C7: 1.472
C7:C8: 1.398
C8:C9: 1.390
C9:C10: 1.390
C10:C11: 1.389
C11-Cl12: 1.733
C11:C13: 1.386
C13:C7: 1.399

angle: value (degrees)
C1-C2-C3: 110.7
C1-C2-C4: 110.9
C3-C2-C4: 110.2
C2-C4-C5: 112.3
C4-C5-C6: 128.2
C5-C6-C7: 127.2
C6-C7-C8: 122.7
C6-C7-C13: 118.6
C8-C7-C13: 118.6
C7-C8-C9: 120.6
C8-C9-C10: 120.7
C9-C10-C11: 118.5
C10-C11-Cl12: 119.3
C10-C11-C13: 121.5

C=C(COC)CO/C=C\P(C)C:

bond: length (Å)
C1=C2: 1.332
C2-C3: 1.497
C3-O4: 1.413
O4-C5: 1.411
C2-C6: 1.501
C6-O7: 1.428
O7-C8: 1.360
C8=C9: 1.335
C9-P10: 1.813
P10-C11: 1.838
P10-C12: 1.837

angle: value (degrees)
C1-C2-C3: 122.7
C1-C2-C6: 121.9
C3-C2-C6: 115.4
C2-C3-O4: 108.6
C3-O4-C5: 111.2
C2-C6-O7: 111.4
C6-O7-C8: 114.2
O7-C8-C9: 120.6
C8-C9-P10: 122.4
C9-P10-C11: 101.0
C9-P10-C12: 98.6
C11-P10-C12: 99.5